## Computed conformers of COC(=O)[C@H](CO)CC(F)F (gas phase, atoms numbered as in the SMILES, hydrogens last, from a machine-learned potential, ±0.1 kcal/mol)

conformer: shape | ΔE (kcal/mol)
1: C1-O2-C3-O4 4°; O2-C3-C5-C6 -133°; C3-C5-C6-O7 -67°; C5-C6-O7-H18 54°; C3-C5-C8-C9 -62°; hydrogen bond O7-H···O4 2.06 Å | 0.00
2: C1-O2-C3-O4 1°; O2-C3-C5-C6 -169°; C3-C5-C6-O7 -64°; C5-C6-O7-H18 67°; C3-C5-C8-C9 -147°; hydrogen bond O7-H···O4 2.12 Å | 0.55
3: C1-O2-C3-O4 0°; O2-C3-C5-C6 -64°; C3-C5-C6-O7 -180°; C5-C6-O7-H18 82°; C3-C5-C8-C9 70° | 0.82
4: C1-O2-C3-O4 5°; O2-C3-C5-C6 -148°; C3-C5-C6-O7 55°; C5-C6-O7-H18 -77°; C3-C5-C8-C9 -58° | 0.84
5: C1-O2-C3-O4 -1°; O2-C3-C5-C6 -72°; C3-C5-C6-O7 177°; C5-C6-O7-H18 -74°; C3-C5-C8-C9 -65° | 1.16